**Computed isomers (gas phase, 298.15 K)**

C7H7NO (±0.19 kcal/mol):

| isomer | relative enthalpy (kcal/mol) |
| --- | --- |
| C#CC(=O)/C(N)=C\C=C | 5.3 |
| C#CC(=O)/C(N)=C/C=C | 0.0 |

C9H9BrN2 (±0.5 kcal/mol):

| isomer | relative enthalpy (kcal/mol) |
| --- | --- |
| C#Cc1cc(Br)nc(C(C)C)n1 | 38.0 |
| N#C[C@H](Br)Cc1ccc(N)cc1 | 3.1 |
| N#Cc1ccc([C@H](N)CBr)cc1 | 1.6 |
| NCc1ccc2c(Br)c[nH]c2c1 | 0.0 |

C6H11N3O (±0.2 kcal/mol):

| isomer | relative enthalpy (kcal/mol) |
| --- | --- |
| CO/C(CCC#N)=N\CN | 2.4 |
| CO/C(CCC#N)=N/CN | 0.0 |

C6H7F3O5 (±0.6 kcal/mol):

| isomer | relative enthalpy (kcal/mol) |
| --- | --- |
| COC(=O)COC(=O)COC(F)(F)F | 13.7 |
| O=C(O)CCC(=O)[C@H](O)OC(F)(F)F | 0.0 |